## Tautomeric equilibria (calculated, isolated molecules, 298.15 K, ±0.4 kcal/mol)

| tautomer A | tautomer B | ΔH (A to B) (kcal/mol) | ΔG (A to B) (kcal/mol) | B at equilibrium (%) |
| --- | --- | --- | --- | --- |
| O=C(OCCCO)OC[N+](=O)[O-] | O=C(OC=[N+]([O-])O)OCCCO | 18.4 | 17.7 | <1 |
| O=CCOC(=O)OCC1CC1 | O=C(OC=CO)OCC1CC1 | 6.5 | 6.3 | <1 |
| O=CCOC(=O)OCC1CO1 | O=C(OC=CO)OCC1CO1 | 6.7 | 6.9 | <1 |
| CC(=O)COC=O | CC(O)=COC=O | 8.5 | 8.9 | <1 |
| CC(=O)COC=O | C=C(O)COC=O | 9.8 | 11.0 | <1 |
| CC(=O)NCOC=O | C=C(O)NCOC=O | 24.0 | 24.7 | <1 |
| CC(=O)NCOC=O | CC(O)=NCOC=O | 13.2 | 14.6 | <1 |
| COC(=O)COC=O | COC(O)=COC=O | 26.5 | 26.6 | <1 |
| NC(=O)COC=O | NC(O)=COC=O | 24.2 | 24.5 | <1 |
| NC(=O)COC=O | N=C(O)COC=O | 11.8 | 12.3 | <1 |
| O=COCC(=O)O | O=COC=C(O)O | 25.7 | 24.7 | <1 |
| O=COC[N+](=O)[O-] | O=COC=[N+]([O-])O | 16.5 | 16.0 | <1 |
| C#CCCOCOCC(C)=O | C#CCCOCOC=C(C)O | 8.5 | 9.6 | <1 |
| C#CCCOCOCC(C)=O | C#CCCOCOCC(=C)O | 10.5 | 12.3 | <1 |
| C=CCCOCOCNC(C)=O | C=CCCOCOCNC(=C)O | 22.3 | 23.4 | <1 |
| C=CCCOCOCNC(C)=O | C=CCCOCOCN=C(C)O | 12.0 | 12.6 | <1 |
| CC#CCOCOCC(C)=O | C=C(O)COCOCC#CC | 11.2 | 12.6 | <1 |
| CC#CCOCOCC(C)=O | CC#CCOCOC=C(C)O | 8.2 | 9.1 | <1 |